**Computed proton affinities (gas phase, 298.15 K, machine-learned potential, ±0.02 eV)**

**CC(=O)NC1COC(CN)C1**

ion formed               atom  proton affinity (eV)
CC(=O)NC1COC(C[NH3+])C1  N     10.210
CC(=[OH+])NC1COC(CN)C1   O     9.775

**CC#CNCC(=O)O**

ion formed         atom  proton affinity (eV)
CC#C[NH2+]CC(=O)O  N     8.918
CC#CNCC(O)=[OH+]   O     8.574

**CN=CCS(C)=O**

ion formed       atom  proton affinity (eV)
C[NH+]=CCS(C)=O  N     9.807
CN=CCS(C)=[OH+]  O     9.570

**CC#CCC(=O)OCc1ccc(C#N)cc1**

ion formed                     atom  proton affinity (eV)
CC#CCC(=[OH+])OCc1ccc(C#N)cc1  O     8.770
CC#CCC(=O)OCc1ccc(C#[NH+])cc1  N     8.561
CC#CCC(=O)[OH+]Cc1ccc(C#N)cc1  O     8.001

**NCc1cc(F)nc(C(N)=O)c1**

ion formed                  atom  proton affinity (eV)
NCc1cc(F)[nH+]c(C(N)=O)c1   N     9.386
NCc1cc(F)nc(C(N)=[OH+])c1   O     9.308
NC(=O)c1cc(C[NH3+])cc(F)n1  N     9.116

**CC(C)(C)C1COC(C(C)(C)C)C1**

ion formed                     atom  proton affinity (eV)
CC(C)(C)C1C[OH+]C(C(C)(C)C)C1  O     8.967

**CN(C)c1cccc(C(=O)OCO)c1**

ion formed                   atom  proton affinity (eV)
C[NH+](C)c1cccc(C(=O)OCO)c1  N     9.625
CN(C)c1cccc(C(=[OH+])OCO)c1  O     9.010
CN(C)c1cccc(C(=O)[OH+]CO)c1  O     8.158

**C=CCCC(CN)[Si](C)(C)C**

ion formed                  atom  proton affinity (eV)
C=CCCC(C[NH3+])[Si](C)(C)C  N     9.899